Conformers (calculated, gas phase, atoms numbered as in the SMILES, hydrogens last, from a machine-learned potential, ±0.1 kcal/mol):

C#CC[C@@H](O)/C=C\OC(F)(F)F

{"conformer": "1", "shape": "C2-C3-C4-O5 58°; C3-C4-O5-H17 -54°; C3-C4-C6-C7 84°; C6-C7-O8-C9 168°; C7-O8-C9-F10 61°", "relative_energy_kcal_per_mol": 0.00}
{"conformer": "2", "shape": "C2-C3-C4-O5 -60°; C3-C4-O5-H17 53°; C3-C4-C6-C7 105°; C6-C7-O8-C9 170°; C7-O8-C9-F10 61°", "relative_energy_kcal_per_mol": 0.65}
{"conformer": "3", "shape": "C2-C3-C4-O5 175°; C3-C4-O5-H17 179°; C3-C4-C6-C7 115°; C6-C7-O8-C9 -172°; C7-O8-C9-F10 -180°", "relative_energy_kcal_per_mol": 0.81}
{"conformer": "4", "shape": "C2-C3-C4-O5 -61°; C3-C4-O5-H17 57°; C3-C4-C6-C7 17°; C6-C7-O8-C9 -158°; C7-O8-C9-F10 58°", "relative_energy_kcal_per_mol": 1.77}
{"conformer": "5", "shape": "C2-C3-C4-O5 65°; C3-C4-O5-H17 -174°; C3-C4-C6-C7 116°; C6-C7-O8-C9 179°; C7-O8-C9-F10 -59°", "relative_energy_kcal_per_mol": 2.00}

C#CC[C@@H](O)/C=C/Oc1ccccc1

{"conformer": "1", "shape": "C2-C3-C4-O5 57°; C3-C4-O5-H19 -50°; C3-C4-C6-C7 117°; C6-C7-O8-C9 -150°; C7-O8-C9-C10 -153°", "relative_energy_kcal_per_mol": 0.00}
{"conformer": "2", "shape": "C2-C3-C4-O5 175°; C3-C4-O5-H19 169°; C3-C4-C6-C7 123°; C6-C7-O8-C9 6°; C7-O8-C9-C10 -108°", "relative_energy_kcal_per_mol": 0.24}
{"conformer": "3", "shape": "C2-C3-C4-O5 175°; C3-C4-O5-H19 169°; C3-C4-C6-C7 121°; C6-C7-O8-C9 9°; C7-O8-C9-C10 69°", "relative_energy_kcal_per_mol": 0.26}
{"conformer": "4", "shape": "C2-C3-C4-O5 172°; C3-C4-O5-H19 169°; C3-C4-C6-C7 119°; C6-C7-O8-C9 -156°; C7-O8-C9-C10 27°", "relative_energy_kcal_per_mol": 0.33}
{"conformer": "5", "shape": "C2-C3-C4-O5 -58°; C3-C4-O5-H19 51°; C3-C4-C6-C7 -127°; C6-C7-O8-C9 153°; C7-O8-C9-C10 155°", "relative_energy_kcal_per_mol": 0.39}